# Conformers of CS(=O)(=O)O[C@@H]1CCC[C@@H]1C(N)=O (calculated, gas phase, atoms numbered as in the SMILES, hydrogens last, ±0.4 kJ/mol)

conformer	shape	relative energy (kJ/mol)
1	C1-S2-O5-C6 170°; S2-O5-C6-C7 -160°; C9-C10-C11-N12 153°; C10-C11-N12-H25 173°; hydrogen bond N12-H···O4 2.08 Å	0.00
2	C1-S2-O5-C6 -85°; S2-O5-C6-C7 -98°; C9-C10-C11-N12 23°; C10-C11-N12-H25 -11°	4.56
3	C1-S2-O5-C6 -175°; S2-O5-C6-C7 -105°; C9-C10-C11-N12 -159°; C10-C11-N12-H25 26°; hydrogen bond N12-H···O4 2.14 Å	6.75
4	C1-S2-O5-C6 -173°; S2-O5-C6-C7 -106°; C9-C10-C11-N12 -164°; C10-C11-N12-H25 27°; hydrogen bond N12-H···O3 2.15 Å	6.76
5	C1-S2-O5-C6 80°; S2-O5-C6-C7 -117°; C9-C10-C11-N12 -157°; C10-C11-N12-H25 175°; hydrogen bond N12-H···O3 2.11 Å	11.11